Conformers, calculated (isolated molecules, atoms numbered as in the SMILES, hydrogens last, ±0.004 eV)

**COC(=O)CO[C@H]1C[C@@H](OC(F)(F)F)CCN1**

conformer	shape	energy above the lowest (eV)
1	C1-O2-C3-O4 1°; O2-C3-C5-O6 176°; C3-C5-O6-C7 71°; C5-O6-C7-C8 117°; C8-C9-O10-C11 -105°; O6 on C7 equatorial; O10 on C9 equatorial	0.000
2	C1-O2-C3-O4 0°; O2-C3-C5-O6 174°; C3-C5-O6-C7 178°; C5-O6-C7-C8 168°; C8-C9-O10-C11 -105°; O6 on C7 equatorial; O10 on C9 equatorial	0.056
3	C1-O2-C3-O4 0°; O2-C3-C5-O6 -7°; C3-C5-O6-C7 -93°; C5-O6-C7-C8 -72°; C8-C9-O10-C11 -135°; O6 on C7 equatorial; O10 on C9 equatorial	0.057
4	C1-O2-C3-O4 -1°; O2-C3-C5-O6 -25°; C3-C5-O6-C7 171°; C5-O6-C7-C8 167°; C8-C9-O10-C11 -111°; O6 on C7 equatorial; O10 on C9 equatorial	0.070
5	C1-O2-C3-O4 0°; O2-C3-C5-O6 179°; C3-C5-O6-C7 96°; C5-O6-C7-C8 -57°; C8-C9-O10-C11 -64°; O6 on C7 equatorial; O10 on C9 equatorial	0.075

**COC(=O)CO[C@H]1C[C@H]2CCCN[C@H]21**

conformer	shape	energy above the lowest (eV)
1	C1-O2-C3-O4 0°; O2-C3-C5-O6 -177°; C3-C5-O6-C7 -75°; C5-O6-C7-C8 -174°; C8 on C9 axial; C7 on C14 axial	0.000
2	C1-O2-C3-O4 -1°; O2-C3-C5-O6 -15°; C3-C5-O6-C7 -75°; C5-O6-C7-C8 -176°; C8 on C9 axial; C7 on C14 axial	0.045
3	C1-O2-C3-O4 -1°; O2-C3-C5-O6 -28°; C3-C5-O6-C7 164°; C5-O6-C7-C8 -175°; C8 on C9 axial; C7 on C14 axial; hydrogen bond N13-H···O6 2.24 Å	0.065
4	C1-O2-C3-O4 -1°; O2-C3-C5-O6 176°; C3-C5-O6-C7 74°; C5-O6-C7-C8 59°; C8 on C9 axial; C7 on C14 axial	0.068
5	C1-O2-C3-O4 0°; O2-C3-C5-O6 178°; C3-C5-O6-C7 74°; C5-O6-C7-C8 66°; C8 on C9 axial; C7 on C14 axial	0.097

**COC(=O)CO[C@H]1C[C@H]2CCCN[C@@H]21**

conformer	shape	energy above the lowest (eV)
1	C1-O2-C3-O4 1°; O2-C3-C5-O6 -172°; C3-C5-O6-C7 -74°; C5-O6-C7-C8 -161°; C8 on C9 equatorial; C7 on C14 equatorial	0.000
2	C1-O2-C3-O4 -3°; O2-C3-C5-O6 -161°; C3-C5-O6-C7 81°; C5-O6-C7-C8 -171°; C8 on C9 equatorial; C7 on C14 equatorial	0.009
3	C1-O2-C3-O4 -1°; O2-C3-C5-O6 174°; C3-C5-O6-C7 -82°; C5-O6-C7-C8 84°; C8 on C9 equatorial; C7 on C14 equatorial	0.023
4	C1-O2-C3-O4 -2°; O2-C3-C5-O6 -42°; C3-C5-O6-C7 -70°; C5-O6-C7-C8 84°; C8 on C9 equatorial; C7 on C14 equatorial	0.041
5	C1-O2-C3-O4 -1°; O2-C3-C5-O6 -28°; C3-C5-O6-C7 -66°; C5-O6-C7-C8 -164°; C8 on C9 equatorial; C7 on C14 equatorial	0.044

**COC(=O)CO[C@H]1C[C@@H]2CCCN[C@H]21**

conformer	shape	energy above the lowest (eV)
1	C1-O2-C3-O4 0°; O2-C3-C5-O6 -176°; C3-C5-O6-C7 -79°; C5-O6-C7-C8 -179°; C8 on C9 equatorial; C7 on C14 equatorial	0.000
2	C1-O2-C3-O4 -1°; O2-C3-C5-O6 -37°; C3-C5-O6-C7 141°; C5-O6-C7-C8 -174°; C8 on C9 equatorial; C7 on C14 equatorial	0.039
3	C1-O2-C3-O4 -1°; O2-C3-C5-O6 174°; C3-C5-O6-C7 76°; C5-O6-C7-C8 80°; C8 on C9 equatorial; C7 on C14 equatorial	0.046
4	C1-O2-C3-O4 1°; O2-C3-C5-O6 15°; C3-C5-O6-C7 75°; C5-O6-C7-C8 82°; C8 on C9 equatorial; C7 on C14 equatorial	0.062
5	C1-O2-C3-O4 1°; O2-C3-C5-O6 -1°; C3-C5-O6-C7 177°; C5-O6-C7-C8 82°; C8 on C9 equatorial; C7 on C14 equatorial	0.088